Calculated conformers (isolated molecules, atoms numbered as in the SMILES, hydrogens last, ±0.4 kJ/mol)

N#C[C@]1([C@H](CCO)Nc2cc(N)cs2)C[C@@H]2CCC[C@H](O)[C@H]21:

conformer	shape	ΔE (kJ/mol)
1	C2-C3-C4-C5 58°; C3-C4-C5-C6 161°; C4-C5-C6-O7 -63°; C5-C6-O7-H28 173°; C3-C4-N8-C9 -85°; C15 on C16 equatorial; O21 on C20 equatorial; C3 on C22 equatorial	0.0
2	C2-C3-C4-C5 46°; C3-C4-C5-C6 149°; C4-C5-C6-O7 -72°; C5-C6-O7-H28 179°; C3-C4-N8-C9 -83°; C15 on C16 equatorial; O21 on C20 equatorial; C3 on C22 equatorial; hydrogen bond O21-H···O7 2.13 Å	1.8
3	C2-C3-C4-C5 62°; C3-C4-C5-C6 -172°; C4-C5-C6-O7 -48°; C5-C6-O7-H28 87°; C3-C4-N8-C9 -92°; C15 on C16 equatorial; O21 on C20 equatorial; C3 on C22 equatorial	8.5
4	C2-C3-C4-C5 69°; C3-C4-C5-C6 -65°; C4-C5-C6-O7 -59°; C5-C6-O7-H28 -61°; C3-C4-N8-C9 -161°; C15 on C16 equatorial; O21 on C20 equatorial; C3 on C22 equatorial; hydrogen bond N8-H···O7 2.21 Å	16.1
5	C2-C3-C4-C5 -46°; C3-C4-C5-C6 -55°; C4-C5-C6-O7 -60°; C5-C6-O7-H28 -174°; C3-C4-N8-C9 -142°; hydrogen bond N8-H···O7 2.08 Å	27.7

N#C[C@]1(C(F)F)CC[C@H]1[C@H](O)c1ncn[nH]1:

conformer	shape	ΔE (kJ/mol)
1	C2-C3-C4-F5 180°; C8-C9-C10-O11 -68°; C9-C10-O11-H24 69°; C9-C10-C12-N13 -60°	0.0
2	C2-C3-C4-F5 -65°; C8-C9-C10-O11 -67°; C9-C10-O11-H24 149°; C9-C10-C12-N13 -74°	1.9
3	C2-C3-C4-F5 -60°; C8-C9-C10-O11 -53°; C9-C10-O11-H24 -117°; C9-C10-C12-N13 112°; hydrogen bond O11-H···N13 2.03 Å	4.3
4	C2-C3-C4-F5 -171°; C8-C9-C10-O11 43°; C9-C10-O11-H24 79°; C9-C10-C12-N13 -46°	4.5
5	C2-C3-C4-F5 -56°; C8-C9-C10-O11 49°; C9-C10-O11-H24 -117°; C9-C10-C12-N13 114°; hydrogen bond O11-H···N13 2.05 Å	5.1

N#C[C@]1(C(F)F)CC[C@H]1[C@@H](O)c1ncn[nH]1:

conformer	shape	ΔE (kJ/mol)
1	C2-C3-C4-F5 -177°; C8-C9-C10-O11 177°; C9-C10-O11-H24 -76°; C9-C10-C12-N13 58°	0.0
2	C2-C3-C4-F5 54°; C8-C9-C10-O11 46°; C9-C10-O11-H24 156°; C9-C10-C12-N13 -160°; hydrogen bond O11-H···N13 2.19 Å	3.4
3	C2-C3-C4-F5 -61°; C8-C9-C10-O11 163°; C9-C10-O11-H24 87°; C9-C10-C12-N13 -84°	5.7
4	C2-C3-C4-F5 -175°; C8-C9-C10-O11 170°; C9-C10-O11-H24 -157°; C9-C10-C12-N13 83°	8.3
5	C2-C3-C4-F5 180°; C8-C9-C10-O11 40°; C9-C10-O11-H24 68°; C9-C10-C12-N13 15°	8.7

N#C[C@]1(C(F)F)CC[C@@H]1[C@@H](O)c1ncn[nH]1:

conformer	shape	ΔE (kJ/mol)
1	C2-C3-C4-F5 -179°; C8-C9-C10-O11 -45°; C9-C10-O11-H24 -91°; C9-C10-C12-N13 48°	0.0
2	C2-C3-C4-F5 -68°; C8-C9-C10-O11 62°; C9-C10-O11-H24 -72°; C9-C10-C12-N13 43°	0.7
3	C2-C3-C4-F5 59°; C8-C9-C10-O11 -46°; C9-C10-O11-H24 -89°; C9-C10-C12-N13 45°	1.2
4	C2-C3-C4-F5 -179°; C8-C9-C10-O11 66°; C9-C10-O11-H24 95°; C9-C10-C12-N13 -86°; hydrogen bond O11-H···N13 2.24 Å	1.8

N#C[C@]1(C(F)F)CCCCN1:

conformer	shape	ΔE (kJ/mol)
1	C2-C3-C4-F5 -58°; C2 on C3 axial; C4 on C3 equatorial	0.0
2	C2-C3-C4-F5 67°; C2 on C3 axial; C4 on C3 equatorial	5.8
3	C2-C3-C4-F5 176°; C2 on C3 axial; C4 on C3 equatorial	9.0
4	C2-C3-C4-F5 59°; C2 on C3 axial; C4 on C3 equatorial	17.1
5	C2-C3-C4-F5 -65°; C2 on C3 axial; C4 on C3 equatorial	22.1

N#C[C@]1(C(F)F)CCNc2ccncc21:

conformer	shape	ΔE (kJ/mol)
1	C2-C3-C4-F5 -65°	0.0
2	C2-C3-C4-F5 178°	4.1